Geometry and vibrations, computed (isolated molecules, Å, at the energy minimum):

**O=C1OC[C@@H](c2cccs2)[C@H]1c1ccc(Cl)cc1, C14H11ClO2S**

Frequencies (harmonic, cm-1): 28, 45, 53, 63, 86, 131, 161, 176, 216, 245, 260, 316, 345, 369, 413, 445, 506, 515, 524, 564, 576, 629, 642, 682, 701, 713, 725, 749, 763, 796, 828, 836, 852, 869, 878, 920, 926, 957, 968, 977, 981, 1036, 1059, 1069, 1093, 1098, 1121, 1127, 1145, 1176, 1201, 1208, 1217, 1246, 1270, 1291, 1308, 1330, 1361, 1379, 1400, 1404, 1442, 1479, 1526, 1535, 1574, 1621, 1649, 1851, 3022, 3059, 3086, 3142, 3171, 3204, 3205, 3213, 3218, 3225, 3256
Zero-point energy: 5.917 eV
Entropy at 298.15 K (vibrations below 60 cm^-1 counted as 60): 521.0 J/(mol K)
Rotational constants (GHz): 0.540, 0.267, 0.214

29
O=C1OC[C@@H](c2cccs2)[C@H]1c1ccc(Cl)cc1
O -1.566 1.014 2.569
C -0.516 0.485 2.362
O -0.065 -0.550 3.115
C 1.212 -0.999 2.634
C 1.296 -0.523 1.185
C 0.646 -1.479 0.231
C -0.409 -2.324 0.456
C -0.818 -3.019 -0.714
C -0.069 -2.687 -1.806
S 1.130 -1.533 -1.416
C 0.524 0.816 1.299
C 0.000 1.385 0.016
C -1.250 1.036 -0.493
C -1.661 1.496 -1.737
C -0.815 2.312 -2.476
Cl -1.322 2.879 -4.031
C 0.429 2.683 -1.986
C 0.825 2.218 -0.739
H 1.993 -0.547 3.246
H 1.243 -2.079 2.735
H 2.331 -0.348 0.891
H -0.882 -2.437 1.421
H -1.627 -3.733 -0.742
H -0.151 -3.065 -2.811
H 1.195 1.544 1.768
H -1.911 0.404 0.081
H -2.628 1.225 -2.133
H 1.071 3.324 -2.572
H 1.796 2.502 -0.354

**C[C@@H](Br)CC(F)(F)F, C4H6BrF3**

Frequencies (harmonic, cm-1): 34, 101, 150, 198, 251, 300, 336, 372, 435, 544, 552, 606, 708, 849, 892, 927, 1036, 1060, 1153, 1171, 1205, 1248, 1290, 1313, 1379, 1413, 1428, 1479, 1498, 1506, 3052, 3081, 3119, 3134, 3142, 3147
Zero-point energy: 2.735 eV
Entropy at 298.15 K (vibrations below 60 cm^-1 counted as 60): 391.4 J/(mol K)
Rotational constants (GHz): 3.033, 0.594, 0.553

14
C[C@@H](Br)CC(F)(F)F
C -0.373 0.334 -1.591
C 0.745 0.186 -0.583
Br 2.083 1.579 -0.911
C 0.326 0.314 0.874
C -0.562 -0.808 1.353
F -0.707 -0.756 2.681
F -0.051 -2.010 1.055
F -1.791 -0.762 0.824
H 0.025 0.315 -2.602
H -0.900 1.275 -1.442
H -1.085 -0.483 -1.481
H 1.290 -0.741 -0.735
H -0.204 1.251 1.041
H 1.206 0.305 1.515

**CCO[C@@H](SC1CCCCC1)[C@@H]1C[C@@H]1C(F)F, C13H22F2OS**

Frequencies (harmonic, cm-1): 16, 26, 33, 49, 66, 78, 106, 119, 137, 169, 200, 228, 230, 252, 261, 292, 320, 333, 355, 393, 417, 440, 447, 463, 510, 528, 630, 712, 759, 771, 798, 830, 831, 842, 861, 868, 870, 894, 904, 912, 939, 1016, 1021, 1027, 1046, 1051, 1068, 1072, 1075, 1093, 1108, 1123, 1132, 1141, 1147, 1151, 1178, 1186, 1194, 1210, 1232, 1248, 1258, 1291, 1298, 1301, 1310, 1337, 1370, 1370, 1379, 1384, 1386, 1388, 1392, 1401, 1414, 1431, 1439, 1453, 1484, 1490, 1492, 1492, 1496, 1509, 1510, 1511, 1531, 3011, 3016, 3019, 3021, 3024, 3025, 3045, 3047, 3053, 3074, 3076, 3078, 3080, 3085, 3086, 3126, 3126, 3134, 3150, 3158, 3173, 3244
Zero-point energy: 9.198 eV
Entropy at 298.15 K (vibrations below 60 cm^-1 counted as 60): 579.9 J/(mol K)
Rotational constants (GHz): 0.687, 0.223, 0.208

39
CCO[C@@H](SC1CCCCC1)[C@@H]1C[C@@H]1C(F)F
C -3.263 0.089 1.631
C -2.639 0.424 0.299
O -1.293 0.806 0.543
C -0.497 0.978 -0.600
S -0.077 -0.601 -1.421
C 0.806 -1.416 -0.060
C 2.213 -0.862 0.136
C 2.941 -1.605 1.254
C 2.986 -3.103 0.975
C 1.581 -3.658 0.768
C 0.848 -2.914 -0.345
C -1.101 1.857 -1.667
C -0.238 2.868 -2.364
C -1.352 3.329 -1.466
C -1.061 4.062 -0.198
F 0.119 3.676 0.358
F -2.036 3.826 0.721
H -3.225 0.953 2.293
H -4.304 -0.201 1.495
H -2.731 -0.734 2.105
H -2.659 -0.438 -0.374
H -3.175 1.250 -0.177
H 0.424 1.416 -0.229
H 0.211 -1.238 0.840
H 2.762 -0.976 -0.803
H 2.173 0.206 0.358
H 3.950 -1.206 1.369
H 2.421 -1.430 2.201
H 3.481 -3.627 1.793
H 3.580 -3.284 0.074
H 1.015 -3.554 1.698
H 1.620 -4.723 0.538
H -0.168 -3.296 -0.460
H 1.363 -3.079 -1.297
H -1.844 1.367 -2.283
H -0.348 3.004 -3.428
H 0.766 2.979 -1.982
H -2.238 3.717 -1.949
H -1.011 5.140 -0.348

**OB(O)/C=C/[C@@H]1C[C@H]1CF, C6H10BFO2**

Frequencies (harmonic, cm-1): 36, 59, 93, 98, 150, 179, 260, 299, 342, 416, 460, 482, 508, 535, 562, 657, 798, 829, 842, 878, 905, 972, 998, 1014, 1016, 1034, 1050, 1072, 1088, 1116, 1171, 1204, 1220, 1256, 1288, 1326, 1345, 1379, 1416, 1423, 1460, 1508, 1517, 1688, 3048, 3102, 3115, 3132, 3145, 3164, 3173, 3238, 3865, 3898
Zero-point energy: 4.391 eV
Entropy at 298.15 K (vibrations below 60 cm^-1 counted as 60): 431.9 J/(mol K)
Rotational constants (GHz): 2.816, 0.469, 0.440

20
OB(O)/C=C/[C@@H]1C[C@H]1CF
O 3.132 1.211 1.186
B 2.153 0.901 2.084
O 2.392 1.182 3.403
C 0.836 0.254 1.579
C 0.619 0.003 0.280
C -0.599 -0.600 -0.275
C -0.481 -1.507 -1.479
C -1.084 -0.145 -1.631
C -2.553 -0.047 -1.862
F -3.052 1.135 -1.331
H 3.891 1.608 1.618
H 1.661 0.947 3.974
H 0.047 -0.010 2.279
H 1.395 0.261 -0.437
H -1.370 -0.849 0.442
H 0.506 -1.670 -1.883
H -1.141 -2.361 -1.521
H -0.483 0.607 -2.124
H -3.074 -0.873 -1.375
H -2.793 -0.049 -2.925

**OB(O)/C=C\[C@@H]1C[C@@H]1CF, C6H10BFO2**

Frequencies (harmonic, cm-1): 56, 81, 102, 121, 160, 203, 286, 313, 384, 396, 454, 518, 589, 637, 673, 694, 734, 783, 834, 849, 864, 972, 1000, 1011, 1020, 1037, 1045, 1073, 1087, 1128, 1138, 1192, 1225, 1251, 1282, 1322, 1364, 1385, 1420, 1451, 1461, 1504, 1516, 1664, 3074, 3123, 3130, 3139, 3152, 3167, 3176, 3237, 3797, 3850
Zero-point energy: 4.409 eV
Entropy at 298.15 K (vibrations below 60 cm^-1 counted as 60): 418.4 J/(mol K)
Rotational constants (GHz): 2.037, 0.890, 0.729

20
OB(O)/C=C\[C@@H]1C[C@@H]1CF
O 2.190 -0.958 -0.203
B 1.803 -0.595 -1.457
O 2.427 -1.175 -2.520
C 0.689 0.469 -1.737
C -0.499 0.521 -1.117
C -0.977 -0.481 -0.124
C -2.208 -0.184 0.683
C -0.871 -0.220 1.366
C -0.243 1.040 1.841
F 1.154 0.899 1.795
H 1.787 -0.424 0.489
H 3.112 -1.782 -2.230
H 0.877 1.220 -2.498
H -1.200 1.310 -1.373
H -0.821 -1.515 -0.400
H -2.658 0.787 0.528
H -2.904 -0.980 0.895
H -0.666 -1.085 1.982
H -0.498 1.886 1.205
H -0.495 1.265 2.876

**COC/C(O)=C/F, C4H7FO2**

Frequencies (harmonic, cm-1): 71, 103, 150, 229, 257, 267, 366, 436, 443, 558, 679, 753, 931, 1020, 1052, 1112, 1169, 1188, 1191, 1245, 1255, 1328, 1368, 1463, 1488, 1501, 1511, 1525, 1774, 2982, 3002, 3014, 3060, 3148, 3295, 3808
Zero-point energy: 3.022 eV
Entropy at 298.15 K (vibrations below 60 cm^-1 counted as 60): 367.2 J/(mol K)
Rotational constants (GHz): 5.706, 1.390, 1.134

14
COC/C(O)=C/F
C -0.275 -1.877 1.374
O 0.306 -0.750 0.757
C -0.571 -0.168 -0.170
C 0.074 1.025 -0.785
O -0.732 1.639 -1.694
C 1.297 1.449 -0.490
F 1.768 2.551 -1.128
H -0.527 -2.644 0.637
H 0.459 -2.275 2.069
H -1.180 -1.603 1.923
H -1.506 0.142 0.314
H -0.834 -0.879 -0.963
H -0.251 2.389 -2.058
H 1.971 1.000 0.215